Calculated forces (eV/Å, ±0.009) and positions (Å), distorted molecules. Atoms in the order of the SMILES, hydrogens last

C[Si](C)(C)C/C(O)=C/c1ccc(Cl)cc1:

Energy above the relaxed shape: 5.66 eV

atom,Fx (eV/Å),Fy (eV/Å),Fz (eV/Å),x (Å),y (Å),z (Å)
C1,-3.52,-4.06,-1.12,-3.02,1.75,0.66
Si2,3.78,-1.05,1.88,-1.96,0.85,1.72
C3,0.49,1.93,-0.88,-2.22,1.30,3.56
C4,-5.09,3.74,-6.48,-2.00,-1.07,1.58
C5,-2.55,-0.60,4.28,-0.02,1.49,1.30
C6,1.97,-0.31,0.81,0.46,0.87,0.10
O7,0.39,-0.74,-1.81,-0.09,1.37,-1.03
C8,1.26,-1.70,-3.28,1.43,-0.06,0.20
C9,-7.02,4.09,9.37,2.01,-0.77,-1.34
C10,7.15,2.50,3.08,3.25,-1.09,-1.31
C11,2.55,-2.10,-0.19,3.76,-1.49,-2.47
C12,7.07,-1.96,-3.17,2.88,-1.89,-3.43
Cl13,-0.74,0.87,1.40,3.61,-2.72,-4.92
C14,-6.35,2.14,2.84,1.64,-1.70,-3.37
C15,0.70,-2.26,-5.18,1.07,-1.08,-2.19
H16,0.28,0.53,0.43,-4.09,1.52,0.83
H17,0.73,5.75,0.73,-2.85,2.70,0.57
H18,0.64,-1.30,-1.34,-2.98,1.58,-0.38
H19,0.04,0.19,0.28,-3.25,1.03,3.82
H20,-0.49,-2.36,-0.12,-2.04,2.47,3.70
H21,-0.17,0.14,-0.02,-1.51,0.76,4.18
H22,-0.84,0.37,2.71,-1.76,-1.28,0.39
H23,4.58,-3.09,3.60,-1.29,-1.51,2.04
H24,1.15,-0.03,-0.15,-3.04,-1.41,1.80
H25,0.38,-0.72,-0.72,-0.09,2.60,1.44
H26,-0.70,0.88,-1.88,0.52,1.06,2.25
H27,-0.56,0.91,1.27,0.32,0.90,-1.81
H28,-0.82,0.72,-1.55,1.91,-0.43,1.16
H29,-1.48,-1.95,-2.46,3.91,-0.58,-0.40
H30,1.00,0.16,-0.25,4.77,-1.80,-2.55
H31,-2.42,-1.01,-2.59,1.09,-1.97,-4.16
H32,-1.43,0.31,0.50,0.04,-0.96,-2.16

O=C(/C=C\O)Cc1ccco1:

Energy above the relaxed shape: 7.92 eV

atom,Fx (eV/Å),Fy (eV/Å),Fz (eV/Å),x (Å),y (Å),z (Å)
O1,-2.61,2.08,-6.47,0.61,-1.15,2.55
C2,1.08,-1.72,5.10,0.04,-0.71,1.34
C3,1.74,1.57,3.66,-0.99,0.39,1.25
C4,5.94,-10.37,-1.20,-1.21,1.27,2.48
O5,-4.12,5.87,-2.13,-0.65,0.62,3.74
C6,-12.59,7.15,0.31,0.40,-1.56,-0.01
C7,1.75,2.42,-6.49,0.48,-0.59,-1.00
C8,-2.40,0.26,-2.29,-0.09,-0.53,-2.26
C9,8.67,-5.10,20.73,0.38,0.57,-3.14
C10,-6.13,-6.51,-2.54,1.37,1.09,-2.21
O11,-1.56,-0.61,1.11,1.53,0.36,-1.09
H12,-0.44,0.63,0.62,-1.26,0.55,0.20
H13,-3.39,3.28,0.87,-2.00,1.83,2.63
H14,1.72,-2.13,-1.48,-0.09,-0.09,3.53
H15,1.00,-0.84,0.06,-0.58,-2.04,-0.17
H16,11.04,-7.00,4.08,1.11,-1.93,0.33
H17,1.14,0.00,1.58,-0.96,-1.07,-2.76
H18,-5.89,4.81,-14.99,0.07,0.80,-3.89
H19,5.04,6.21,-0.54,1.98,1.80,-2.20